Computed electron affinities of radicals (isolated molecules, 298.15 K, ±1.8 kJ/mol):

radical        anion           electron affinity (kJ/mol)
[NH]C1CCN=N1   [NH-]C1CCN=N1   139.2
N#C[C]1CCN=N1  N#C[C-]1CCN=N1  218.5